Calculated geometry (gas phase, Å, at the energy minimum):

25
C7H13N3O2
C 0.120 1.067 0.784
O -1.346 -0.069 3.013
H -0.314 -1.644 0.960
H -0.083 2.105 1.053
H -1.818 0.778 -0.099
H 0.703 0.623 1.591
N -3.237 0.531 1.938
H 0.212 -2.124 -1.410
C -1.910 0.237 1.980
C -0.073 -1.121 -1.108
H -0.670 -0.687 -1.921
H 0.353 1.554 -1.302
C -0.880 -1.136 0.178
H -3.770 0.456 2.785
H 4.152 -0.354 -1.991
H -3.700 0.765 1.083
H 3.529 0.533 -0.705
N 1.145 -0.347 -0.927
O 2.235 -1.715 -2.390
N 3.346 0.098 -1.593
H -1.805 -1.692 0.019
C -1.185 0.288 0.649
C 2.233 -0.726 -1.680
H 1.852 1.553 -0.392
C 0.910 1.028 -0.514
SMILES: NC(=O)C1CCN(C(N)=O)CC1

21
C6H11ClN2O
C -0.908 -1.687 -0.205
C 1.297 0.465 0.786
C -0.984 1.441 0.349
C -1.049 0.603 -0.922
H 0.664 -2.969 -0.506
O -2.104 -1.693 0.027
H 1.541 0.234 -1.344
H 2.342 0.716 0.963
H -1.454 0.877 1.158
Cl 1.185 2.906 -0.411
H -0.673 -3.587 0.306
C 1.147 -0.337 -0.502
H 1.717 -1.258 -0.436
N -0.109 -2.778 0.108
H -0.641 1.161 -1.765
C 0.454 1.731 0.752
H 0.948 -0.147 1.622
N -0.259 -0.615 -0.773
H -1.532 2.374 0.225
H -2.072 0.320 -1.143
H 0.491 2.243 1.709
SMILES: NC(=O)N1CCC(Cl)CC1

21
C6H11FN2O
H 2.169 1.808 -1.204
H 1.604 1.316 0.662
H -1.934 -2.065 0.222
F -0.833 -1.206 2.373
H -2.327 -0.069 1.676
H 0.549 -2.125 0.295
H -0.321 1.295 2.273
C -1.363 -1.149 0.070
H 1.403 2.027 -2.686
N 1.327 1.690 -1.741
N 0.839 -0.248 -0.523
H -1.873 -0.554 -0.690
H 0.022 -1.948 -1.388
H 1.447 -0.243 1.453
H -0.853 1.580 0.613
O 0.137 -0.003 -2.681
C -1.325 -0.363 1.365
C 0.965 0.443 0.755
C 0.046 -1.468 -0.415
C -0.408 0.843 1.285
C 0.728 0.439 -1.711
SMILES: NC(=O)N1CCC(F)CC1

23
C6H11N3O3
C -0.974 -0.050 -1.058
H 0.621 2.351 0.639
H 0.258 0.744 2.539
H 0.378 0.580 -3.295
C 0.311 0.399 1.506
H -1.349 -2.041 -0.300
O 0.856 -2.426 1.981
C 1.150 1.155 -1.484
H 1.333 0.085 1.297
C -0.634 -0.773 1.292
H -0.948 -0.361 -2.097
H -1.642 -0.523 1.618
C -0.628 -1.234 -0.157
H 2.041 0.824 -3.222
N -0.232 -1.913 2.184
O -1.019 -2.249 3.057
H 0.364 -1.608 -0.409
N -0.064 1.062 -0.831
O 2.115 1.718 -1.002
H -1.082 1.884 0.771
C -0.075 1.524 0.550
H -1.987 0.300 -0.848
N 1.208 0.551 -2.729
SMILES: NC(=O)N1CCC([N+](=O)[O-])CC1

32
C12H18N2
C 0.306 0.663 -3.078
H 1.242 0.156 -3.274
C -1.724 0.864 -1.812
C -0.005 -1.982 0.932
C -2.089 1.969 -2.570
C -0.524 0.198 -2.063
H 0.598 2.121 -4.627
C 1.003 -0.740 2.859
H -0.807 -2.656 0.629
H 1.981 -1.195 2.665
H 0.822 -1.399 -1.588
H -0.059 1.017 2.237
C -0.068 -1.728 2.429
N 0.917 -0.520 4.300
C -1.255 2.425 -3.589
H -3.023 2.474 -2.370
H -1.540 3.283 -4.181
H -1.050 -1.317 2.679
C 0.888 0.520 2.008
H 1.625 0.142 4.594
H 0.951 -2.479 0.687
H 1.695 1.214 2.251
N -0.146 -0.741 0.182
H 0.813 1.085 -0.074
H 1.909 -0.258 0.275
H 0.023 -0.100 4.526
H -2.362 0.511 -1.013
C -0.057 1.771 -3.841
H 0.053 -2.663 2.976
H -0.888 -1.803 -1.425
C 0.927 0.184 0.527
C -0.154 -1.014 -1.248
SMILES: NC1CCN(Cc2ccccc2)CC1

19
C5H11FN2
C -0.320 -0.673 0.747
H 1.869 -0.300 -1.903
H 1.079 -1.989 -0.244
C -1.090 0.594 0.406
H -1.852 0.349 -0.335
H 0.407 -0.426 1.534
N 0.487 1.127 -1.335
H -0.751 -2.565 1.391
C 1.344 -0.002 -0.999
H -1.597 0.986 1.289
H 0.601 1.939 0.603
C 0.457 -1.124 -0.481
C -0.154 1.662 -0.142
H -0.703 2.554 -0.433
N -1.252 -1.720 1.150
F 1.406 2.158 -1.732
H 2.082 0.293 -0.243
H -1.762 -1.439 1.978
H -0.253 -1.425 -1.253
SMILES: NC1CCN(F)CC1